Conformers (calculated, gas phase, atoms numbered as in the SMILES, hydrogens last, ±0.1 kcal/mol):

CC(C)(C)c1ccncc1Br

conformer: shape | energy above the lowest (kcal/mol)
- 1: C1-C2-C5-C6 0° | 0.00
- 2: C1-C2-C5-C6 180° | 3.62

O=C(/C=C(/O)OC(F)(F)F)Cc1cccs1

- 1: O1-C2-C3-C4 -171°; C3-C4-O5-H18 11°; C3-C4-O6-C7 -149°; C4-O6-C7-F8 167°; O1-C2-C11-C12 -105° | 0.00
- 2: O1-C2-C3-C4 4°; C3-C4-O5-H18 -178°; C3-C4-O6-C7 -98°; C4-O6-C7-F8 168°; O1-C2-C11-C12 124° | 0.42
- 3: O1-C2-C3-C4 9°; C3-C4-O5-H18 -173°; C3-C4-O6-C7 -105°; C4-O6-C7-F8 167°; O1-C2-C11-C12 -129° | 0.48
- 4: O1-C2-C3-C4 5°; C3-C4-O5-H18 -178°; C3-C4-O6-C7 -99°; C4-O6-C7-F8 169°; O1-C2-C11-C12 117° | 0.52
- 5: O1-C2-C3-C4 6°; C3-C4-O5-H18 -175°; C3-C4-O6-C7 -102°; C4-O6-C7-F8 168°; O1-C2-C11-C12 -121° | 0.60

O=C(/C=C(\O)OC(F)(F)F)Cc1cccs1

- 1: O1-C2-C3-C4 0°; C3-C4-O5-H18 0°; C3-C4-O6-C7 0°; C4-O6-C7-F8 61°; O1-C2-C11-C12 -159°; hydrogen bond O5-H···O1 1.54 Å | 0.00
- 2: O1-C2-C3-C4 0°; C3-C4-O5-H18 0°; C3-C4-O6-C7 177°; C4-O6-C7-F8 -179°; O1-C2-C11-C12 128°; hydrogen bond O5-H···O1 1.51 Å | 0.19
- 3: O1-C2-C3-C4 0°; C3-C4-O5-H18 0°; C3-C4-O6-C7 -180°; C4-O6-C7-F8 61°; O1-C2-C11-C12 105°; hydrogen bond O5-H···O1 1.51 Å | 0.48
- 4: O1-C2-C3-C4 0°; C3-C4-O5-H18 0°; C3-C4-O6-C7 180°; C4-O6-C7-F8 61°; O1-C2-C11-C12 99°; hydrogen bond O5-H···O1 1.49 Å | 0.51
- 5: O1-C2-C3-C4 0°; C3-C4-O5-H18 0°; C3-C4-O6-C7 177°; C4-O6-C7-F8 63°; O1-C2-C11-C12 -91°; hydrogen bond O5-H···O1 1.48 Å | 0.67

C=C[C@H](OC/C=C/c1ccco1)N(C)C

- 1: C1-C2-C3-O4 5°; C2-C3-O4-C5 85°; C3-O4-C5-C6 -172°; O4-C5-C6-C7 2°; C6-C7-C8-C9 180° | 0.00
- 2: C1-C2-C3-O4 5°; C2-C3-O4-C5 87°; C3-O4-C5-C6 -173°; O4-C5-C6-C7 -118°; C6-C7-C8-C9 -177° | 0.98
- 3: C1-C2-C3-O4 -3°; C2-C3-O4-C5 167°; C3-O4-C5-C6 178°; O4-C5-C6-C7 -2°; C6-C7-C8-C9 179° | 1.11
- 4: C1-C2-C3-O4 4°; C2-C3-O4-C5 86°; C3-O4-C5-C6 -174°; O4-C5-C6-C7 2°; C6-C7-C8-C9 5° | 1.53

N#Cc1cccc(/C=C/CCO)c1

- 1: C6-C7-C8-C9 -180°; C8-C9-C10-C11 -107°; C9-C10-C11-O12 64°; C10-C11-O12-H23 -54° | 0.00
- 2: C6-C7-C8-C9 13°; C8-C9-C10-C11 -108°; C9-C10-C11-O12 64°; C10-C11-O12-H23 -53° | 0.10
- 3: C6-C7-C8-C9 10°; C8-C9-C10-C11 105°; C9-C10-C11-O12 -64°; C10-C11-O12-H23 52° | 0.13
- 4: C6-C7-C8-C9 10°; C8-C9-C10-C11 121°; C9-C10-C11-O12 62°; C10-C11-O12-H23 -179° | 0.65
- 5: C6-C7-C8-C9 -170°; C8-C9-C10-C11 -121°; C9-C10-C11-O12 -62°; C10-C11-O12-H23 176° | 0.77

N#Cc1cccc(/C=C\CCO)c1

- 1: C6-C7-C8-C9 41°; C8-C9-C10-C11 -110°; C9-C10-C11-O12 61°; C10-C11-O12-H23 -62° | 0.00
- 2: C6-C7-C8-C9 -141°; C8-C9-C10-C11 -110°; C9-C10-C11-O12 62°; C10-C11-O12-H23 -64° | 0.23
- 3: C6-C7-C8-C9 44°; C8-C9-C10-C11 -116°; C9-C10-C11-O12 67°; C10-C11-O12-H23 -177° | 0.70
- 4: C6-C7-C8-C9 -43°; C8-C9-C10-C11 -121°; C9-C10-C11-O12 66°; C10-C11-O12-H23 -52° | 1.29
- 5: C6-C7-C8-C9 -145°; C8-C9-C10-C11 140°; C9-C10-C11-O12 63°; C10-C11-O12-H23 -180° | 1.31